Distorted molecules: calculated positions (Å) and forces (eV/Å, ±0.009); atoms in the order of the SMILES, hydrogens last

## CC(=O)CC[C@@H](C#N)c1ccco1

Energy above the relaxed shape: 1.648 eV

| atom | x (Å) | y (Å) | z (Å) | Fx (eV/Å) | Fy (eV/Å) | Fz (eV/Å) |
| --- | --- | --- | --- | --- | --- | --- |
| C1 | -3.041 | 2.253 | 1.354 | -0.763 | -0.229 | -1.057 |
| C2 | -1.648 | 1.783 | 0.892 | -4.954 | -0.618 | -3.012 |
| O3 | -0.713 | 1.993 | 1.519 | 5.289 | 1.141 | 3.622 |
| C4 | -1.538 | 1.056 | -0.452 | -4.153 | 1.539 | 0.068 |
| C5 | -0.224 | 0.559 | -0.773 | -0.014 | -2.172 | -1.768 |
| C6 | 0.237 | -0.562 | 0.071 | -1.177 | 0.004 | 4.962 |
| C7 | -0.697 | -1.651 | 0.262 | -5.696 | -3.579 | 0.042 |
| N8 | -1.637 | -2.404 | 0.415 | 4.252 | 3.098 | -0.601 |
| C9 | 1.499 | -1.146 | -0.173 | 3.228 | -1.492 | -2.772 |
| C10 | 2.732 | -1.168 | 0.388 | -1.214 | 0.716 | 1.478 |
| C11 | 3.608 | -1.825 | -0.442 | 4.768 | -1.572 | -1.036 |
| C12 | 2.965 | -2.151 | -1.545 | -3.629 | -0.593 | -1.622 |
| O13 | 1.606 | -1.807 | -1.414 | 0.987 | 0.801 | 0.784 |
| H14 | -3.504 | 2.934 | 0.572 | 0.403 | -1.037 | 0.805 |
| H15 | -3.011 | 2.808 | 2.287 | 0.380 | -0.057 | -0.009 |
| H16 | -3.683 | 1.351 | 1.519 | 0.337 | 0.793 | -0.371 |
| H17 | -1.851 | 1.843 | -1.222 | 0.227 | -1.078 | 0.865 |
| H18 | -2.382 | 0.290 | -0.423 | 1.183 | 0.669 | -0.415 |
| H19 | -0.243 | 0.136 | -1.779 | 0.089 | 0.370 | -0.271 |
| H20 | 0.494 | 1.298 | -0.725 | 1.502 | 1.633 | 0.034 |
| H21 | 0.263 | -0.232 | 1.184 | 0.324 | 0.094 | -1.591 |
| H22 | 3.001 | -0.823 | 1.340 | 0.035 | 0.644 | 1.078 |
| H23 | 4.725 | -2.120 | -0.387 | -2.125 | 0.936 | 0.548 |
| H24 | 3.078 | -2.677 | -2.479 | 0.724 | -0.013 | 0.238 |

## C#CCCC(=O)O/N=C\CF

Energy above the relaxed shape: 1.840 eV

| atom | x (Å) | y (Å) | z (Å) | Fx (eV/Å) | Fy (eV/Å) | Fz (eV/Å) |
| --- | --- | --- | --- | --- | --- | --- |
| C1 | -0.428 | 4.134 | 1.873 | -0.041 | -0.153 | 0.009 |
| C2 | -0.617 | 2.945 | 1.933 | 0.208 | -0.129 | -0.286 |
| C3 | -0.828 | 1.500 | 1.970 | 0.025 | 0.155 | 2.996 |
| C4 | -0.138 | 0.716 | 0.979 | -2.711 | 2.922 | -7.887 |
| C5 | -0.495 | -0.651 | 0.766 | 1.000 | -1.514 | 1.594 |
| O6 | -1.016 | -1.244 | 1.664 | -1.073 | -0.967 | 0.092 |
| O7 | -0.051 | -1.402 | -0.297 | -0.238 | 0.452 | -0.104 |
| N8 | 0.543 | -0.636 | -1.329 | 0.057 | 0.043 | 0.019 |
| C9 | 0.945 | -1.430 | -2.240 | 0.002 | 0.007 | 0.002 |
| C10 | 0.814 | -2.917 | -2.216 | 0.001 | -0.022 | -0.009 |
| F11 | 1.389 | -3.429 | -3.362 | -0.008 | 0.008 | 0.013 |
| H12 | -0.267 | 5.182 | 1.832 | -0.007 | 0.027 | 0.010 |
| H13 | -1.891 | 1.284 | 2.071 | 0.154 | -0.188 | -0.242 |
| H14 | -0.344 | 1.078 | 2.850 | -0.473 | 0.536 | 1.072 |
| H15 | 0.781 | 1.038 | 0.585 | 1.563 | 0.193 | 0.241 |
| H16 | -0.761 | 1.230 | -0.184 | 1.538 | -1.379 | 2.485 |
| H17 | 1.420 | -0.962 | -3.091 | 0.005 | 0.001 | -0.006 |
| H18 | -0.233 | -3.215 | -2.184 | -0.005 | 0.005 | 0.001 |
| H19 | 1.321 | -3.337 | -1.349 | 0.002 | 0.001 | -0.003 |

## COS(=O)(=O)OC[N+](=O)[O-]

Energy above the relaxed shape: 1.909 eV

| atom | x (Å) | y (Å) | z (Å) | Fx (eV/Å) | Fy (eV/Å) | Fz (eV/Å) |
| --- | --- | --- | --- | --- | --- | --- |
| C1 | -0.585 | 0.340 | -2.077 | -0.084 | 0.115 | -0.042 |
| O2 | 0.585 | -0.086 | -1.330 | 0.087 | 0.050 | 0.088 |
| S3 | 1.154 | 0.913 | -0.289 | -0.099 | -0.031 | -0.296 |
| O4 | 2.370 | 0.354 | 0.161 | 0.052 | -0.020 | 0.075 |
| O5 | 1.031 | 2.241 | -0.747 | 0.024 | -0.020 | 0.068 |
| O6 | 0.085 | 0.820 | 0.904 | 0.030 | -0.097 | 0.223 |
| C7 | 0.155 | -0.279 | 1.756 | -0.477 | 0.272 | -0.609 |
| N8 | -0.840 | -1.350 | 1.368 | -3.057 | -0.278 | -3.048 |
| O9 | -1.830 | -1.087 | 0.167 | 4.040 | -1.203 | 5.110 |
| O10 | -0.789 | -2.344 | 2.068 | -0.578 | 1.341 | -1.476 |
| H11 | -1.401 | 0.538 | -1.389 | 0.053 | -0.024 | -0.040 |
| H12 | -0.334 | 1.221 | -2.658 | 0.040 | -0.012 | -0.020 |
| H13 | -0.821 | -0.501 | -2.715 | -0.001 | -0.013 | 0.009 |
| H14 | 1.130 | -0.755 | 1.756 | 0.038 | -0.071 | -0.057 |
| H15 | -0.139 | 0.037 | 2.750 | -0.066 | -0.007 | 0.013 |